Bond strengths, computed (gas phase, 298.15 K, ±0.5 kcal/mol):

NCC1CC(c2ccccc2)OC1=O:

bond,radicals formed,bond dissociation enthalpy (kcal/mol)
C-H,NCC1CC(c2cc[c]cc2)OC1=O + [H] (hydrogen atom),112.9
C-H,NCC1CC(c2c[c]ccc2)OC1=O + [H] (hydrogen atom),112.8
C-H,NCC1CC(c2[c]cccc2)OC1=O + [H] (hydrogen atom),112.6
C-C,NCC1C[CH]OC1=O + [c]1ccccc1 (phenyl radical),101.7
N-H,[NH]CC1CC(c2ccccc2)OC1=O + [H] (hydrogen atom),101.2
C-H,NCC1[CH]C(c2ccccc2)OC1=O + [H] (hydrogen atom),99.8
C-H,NC[C]1CC(c2ccccc2)OC1=O + [H] (hydrogen atom),94.0
C-H,N[CH]C1CC(c2ccccc2)OC1=O + [H] (hydrogen atom),91.9
C-N,[NH2] (amino radical) + [CH2]C1CC(c2ccccc2)OC1=O,88.0
C-H,NCC1C[C](c2ccccc2)OC1=O + [H] (hydrogen atom),86.0
C-C,[CH2]N + O=C1[CH]CC(c2ccccc2)O1,79.8

NC(=O)c1cocc1[N+](=O)[O-]:

bond,radicals formed,bond dissociation enthalpy (kcal/mol)
C-H,NC(=O)c1[c]occ1[N+](=O)[O-] + [H] (hydrogen atom),122.7
C-H,NC(=O)c1co[c]c1[N+](=O)[O-] + [H] (hydrogen atom),122.0
N-H,[NH]C(=O)c1cocc1[N+](=O)[O-] + [H] (hydrogen atom),115.1
C-C,N[C]=O + O=[N+]([O-])c1[c]coc1,109.7
C-N,[NH2] (amino radical) + O=[C]c1cocc1[N+](=O)[O-],103.5
C-N,NC(=O)c1[c]coc1 + O=[N+][O-],76.1

C1CC2CNCC2CN1:

bond,radicals formed,bond dissociation enthalpy (kcal/mol)
C-H,[CH]1CNCC2CNCC12 + [H] (hydrogen atom),99.4
C-H,C1CC2CNC[C]2CN1 + [H] (hydrogen atom),96.3
C-H,C1C[C]2CNCC2CN1 + [H] (hydrogen atom),95.9
N-H,C1CC2CNCC2C[N]1 + [H] (hydrogen atom),95.2
C-H,[CH]1CC2CNCC2CN1 + [H] (hydrogen atom),92.4
C-H,[CH]1NCCC2CNCC12 + [H] (hydrogen atom),91.3
C-H,[CH]1NCC2CNCCC12 + [H] (hydrogen atom),90.9
N-H,C1CC2C[N]CC2CN1 + [H] (hydrogen atom),90.8
C-H,[CH]1NCC2CCNCC12 + [H] (hydrogen atom),90.0